**Calculated acidities (isolated molecules, 298.15 K, from a machine-learned potential, ±0.02 eV)**

**NC(=O)c1cscn1**

ion formed	atom	deprotonation enthalpy (eV)
[NH-]C(=O)c1cscn1	N	15.610

**NC(=O)c1nc(F)cs1**

ion formed	atom	deprotonation enthalpy (eV)
[NH-]C(=O)c1nc(F)cs1	N	15.184

**NC(=O)c1nccs1**

ion formed	atom	deprotonation enthalpy (eV)
[NH-]C(=O)c1nccs1	N	15.392

**NCc1csc(CO)n1**

ion formed	atom	deprotonation enthalpy (eV)
NCc1csc(C[O-])n1	O	15.627
[NH-]Cc1csc(CO)n1	N	16.869

**NCc1csc(Cl)n1**

ion formed	atom	deprotonation enthalpy (eV)
[NH-]Cc1csc(Cl)n1	N	16.863